# Calculated enthalpies of homolysis (gas phase, 298.15 K, some bonds left out, ±2 kJ/mol)

## N#CCC1CCSC1

bond: radicals formed | enthalpy of homolysis (kJ/mol)
C-C: [C]#N + [CH2]C1CCSC1 | 507
C-C: [CH2]C#N + [CH]1CCSC1 | 343
C-H: N#C[CH]C1CCSC1 + [H] | 392
C-H: N#CC[C]1CCSC1 + [H] | 412
C-H: N#CCC1[CH]CSC1 + [H] | 412
C-H: N#CCC1C[CH]SC1 + [H] | 382
C-H: N#CCC1[CH]SCC1 + [H] | 381

## NCC(=O)Cc1ccccc1

C-N: [NH2] + [CH2]C(=O)Cc1ccccc1 | 338
C-C: [CH2]N + O=[C]Cc1ccccc1 | 326
C-C: NC[C]=O + [CH2]c1ccccc1 | 298
C-C: [CH2]C(=O)CN + [c]1ccccc1 | 406
N-H: [NH]CC(=O)Cc1ccccc1 + [H] | 420
C-H: N[CH]C(=O)Cc1ccccc1 + [H] | 320
C-H: NCC(=O)[CH]c1ccccc1 + [H] | 351
C-H: NCC(=O)Cc1[c]cccc1 + [H] | 471
C-H: NCC(=O)Cc1c[c]ccc1 + [H] | 472
C-H: NCC(=O)Cc1cc[c]cc1 + [H] | 473

## OB(O)N(CC(F)(F)C(O)c1ccc[nH]1)c1nnno1

B-O: [OH] + O[B]N(CC(F)(F)C(O)c1ccc[nH]1)c1nnno1 | 645
B-N: O[B]O + OC(c1ccc[nH]1)C(F)(F)C[N]c1nnno1 | 535
C-N: OB(O)[N]c1nnno1 + [CH2]C(F)(F)C(O)c1ccc[nH]1 | 412
C-C: [CH2]N(B(O)O)c1nnno1 + OC([C](F)F)c1ccc[nH]1 | 387
C-F: OB(O)N(C[C](F)C(O)c1ccc[nH]1)c1nnno1 + [F] | 503
C-C: OB(O)N(C[C](F)F)c1nnno1 + O[CH]c1ccc[nH]1 | 345
C-O: OB(O)N(CC(F)(F)[CH]c1ccc[nH]1)c1nnno1 + [OH] | 338
C-C: O[CH]C(F)(F)CN(B(O)O)c1nnno1 + [c]1ccc[nH]1 | 457
O-H: [O]B(O)N(CC(F)(F)C(O)c1ccc[nH]1)c1nnno1 + [H] | 521
C-H: OB(O)N([CH]C(F)(F)C(O)c1ccc[nH]1)c1nnno1 + [H] | 427
C-H: OB(O)N(CC(F)(F)[C](O)c1ccc[nH]1)c1nnno1 + [H] | 360
O-H: [O]C(c1ccc[nH]1)C(F)(F)CN(B(O)O)c1nnno1 + [H] | 459
C-H: OB(O)N(CC(F)(F)C(O)c1[c]cc[nH]1)c1nnno1 + [H] | 500
C-H: OB(O)N(CC(F)(F)C(O)c1c[c]c[nH]1)c1nnno1 + [H] | 501
C-H: OB(O)N(CC(F)(F)C(O)c1cc[c][nH]1)c1nnno1 + [H] | 502